Computed tautomeric equilibria (gas phase, 298.15 K, from a machine-learned potential, ±0.6 kcal/mol)

tautomer A: tautomer B, ΔH (A to B) (kcal/mol), ΔG (A to B) (kcal/mol)
- CN(C)c1cccc(C(O)=NCC(=O)O)c1: CN(C)c1cccc(C(=O)NCC(=O)O)c1, -13.8, -14.8
- CN(C)c1cccc(C(=O)NC=C(O)O)c1: CN(C)c1cccc(C(=O)NCC(=O)O)c1, -19.4, -20.4
- CN(C)c1cccc(C(O)=NC=C(O)O)c1: CN(C)c1cccc(C(=O)NCC(=O)O)c1, -31.9, -32.3
- CP(C)OCc1cc[nH]n1: CP(C)OCc1ccn[nH]1, 0.7, 0.2
- COC(O)=C1C=CCCC1: COC(=O)C1C=CCCC1, -22.7, -22.2
- CC(O)=Nc1cccc(NCN(C)C)c1: CC(=O)Nc1cccc(NCN(C)C)c1, -10.9, -11.4
- C=C(O)Nc1cccc(NCN(C)C)c1: CC(=O)Nc1cccc(NCN(C)C)c1, -24.8, -25.5
- C=CC(N=CCc1ccc(Cl)cc1)S(C)(=O)=O: C=CC(NC=Cc1ccc(Cl)cc1)S(C)(=O)=O, 2.1, 2.6
- COC1CC(C(F)(F)F)=C(O)O1: COC1CC(C(F)(F)F)C(=O)O1, -20.2, -20.2
- CC(O)=NC(=N)C(O)NCC(F)(F)F: CC(=O)NC(N)C(=O)NCC(F)(F)F, -27.4, -28.5
- CC(O)=NC(N)C(=O)NCC(F)(F)F: CC(=O)NC(N)C(=O)NCC(F)(F)F, -10.4, -11.2
- CC(O)=NC(N)C(O)=NCC(F)(F)F: CC(=O)NC(N)C(=O)NCC(F)(F)F, -22.0, -22.8
- CC(O)=NC(N)=C(O)NCC(F)(F)F: CC(=O)NC(N)C(=O)NCC(F)(F)F, -33.5, -34.4